Bond dissociation enthalpies of OCCPOC(F)(F)F, calculated (isolated molecules, 298.15 K, ±0.5 kcal/mol)

bond,radicals formed,bond dissociation enthalpy (kcal/mol)
C-O,[OH] (hydroxyl radical) + [CH2]CPOC(F)(F)F,92.8
C-C,[CH2]O + [CH2]POC(F)(F)F,83.6
C-P,[CH2]CO + FC(F)(F)O[PH],73.2
O-P,OCC[PH] + [O]C(F)(F)F,95.6
C-O,[O]PCCO + F[C](F)F,73.9
C-F,OCCPO[C](F)F + [F] (fluorine atom),127.7
O-H,[O]CCPOC(F)(F)F + [H] (hydrogen atom),105.0
C-H,O[CH]CPOC(F)(F)F + [H] (hydrogen atom),93.5
C-H,OC[CH]POC(F)(F)F + [H] (hydrogen atom),97.6
P-H,OCC[P]OC(F)(F)F + [H] (hydrogen atom),78.6